Calculated positions (Å), relaxed molecules. Atoms in the order of the SMILES, hydrogens last

CP(C)[C@@H]1C[C@@H]1Cl

atom x y z
C1 1.338 0.934 -1.300
P2 -0.013 -0.276 -1.017
C3 0.995 -1.779 -0.701
C4 -0.386 0.138 0.717
C5 -1.746 -0.234 1.281
C6 -1.393 1.195 1.064
Cl7 -2.199 2.112 -0.198
H8 1.823 0.724 -2.253
H9 0.915 1.937 -1.347
H10 2.087 0.900 -0.507
H11 1.441 -2.115 -1.637
H12 0.350 -2.577 -0.332
H13 1.789 -1.600 0.025
H14 0.452 0.083 1.404
H15 -1.810 -0.593 2.297
H16 -2.449 -0.667 0.583
H17 -1.193 1.817 1.921

CC(=O)CC(=O)O/N=C\[Si](C)(C)C

atom x y z
C1 -0.099 -3.853 1.573
C2 0.812 -2.713 1.215
O3 1.102 -1.835 1.992
C4 1.381 -2.737 -0.194
C5 1.856 -1.379 -0.630
O6 2.993 -1.090 -0.861
O7 0.909 -0.407 -0.768
N8 -0.425 -0.850 -0.507
C9 -1.181 0.171 -0.376
Si10 -0.663 2.002 -0.400
C11 -2.238 2.947 -0.070
C12 0.026 2.436 -2.073
C13 0.569 2.280 0.965
H14 -1.020 -3.756 0.997
H15 -0.324 -3.831 2.635
H16 0.357 -4.805 1.303
H17 2.250 -3.395 -0.206
H18 0.636 -3.125 -0.886
H19 -2.212 -0.131 -0.199
H20 -2.680 2.662 0.885
H21 -2.043 4.020 -0.038
H22 -2.981 2.769 -0.850
H23 0.250 3.503 -2.118
H24 -0.687 2.210 -2.868
H25 0.943 1.884 -2.266
H26 0.813 3.341 1.042
H27 0.172 1.956 1.928
H28 1.488 1.727 0.777